Tautomeric equilibria, calculated (gas phase, 298.15 K, from a machine-learned potential, ±0.02 eV)

tautomer A: tautomer B | ΔH (A to B) (eV) | ΔG (A to B) (eV)
NS(=O)(=O)c1sc(=NO)[nH]c1C=C(O)c1coc(=NO)[nH]1: NS(=O)(=O)c1sc(NO)nc1CC(=O)c1coc(NO)n1 | -0.787 | -0.756
NS(=O)(=O)c1sc(NO)nc1C=C(O)c1coc(NO)n1: NS(=O)(=O)c1sc(NO)nc1CC(=O)c1coc(NO)n1 | -0.156 | -0.134
NS(=O)(=O)c1sc(=NO)[nH]c1CC(=O)c1coc(=NO)[nH]1: NS(=O)(=O)c1sc(NO)nc1CC(=O)c1coc(NO)n1 | -0.306 | -0.257
NS(=O)(=O)c1sc(NO)nc1CC(=O)c1coc(=NO)[nH]1: NS(=O)(=O)c1sc(NO)nc1CC(=O)c1coc(NO)n1 | -0.201 | -0.177
COCn1c(O)cc(=O)nc1O: COCN1C(=O)CC(=O)NC1=O | -1.210 | -1.248
COCN1C(=O)CC(O)=NC1=O: COCN1C(=O)CC(=O)NC1=O | -0.592 | -0.603
COCn1c(O)nc(O)cc1=O: COCN1C(=O)CC(=O)NC1=O | -0.625 | -0.665
COCN1C(=O)CC(=O)N=C1O: COCN1C(=O)CC(=O)NC1=O | -0.772 | -0.791
C=C(O)OC=C(c1ccco1)C1CC1: CC(=O)OC=C(c1ccco1)C1CC1 | -1.117 | -1.141
C=C(O)Nc1cc(F)ccn1: CC(=O)Nc1cc(F)ccn1 | -0.941 | -0.979
CC(=O)N=c1cc(F)cc[nH]1: CC(=O)Nc1cc(F)ccn1 | -0.371 | -0.395
CC(O)=Nc1cc(F)ccn1: CC(=O)Nc1cc(F)ccn1 | -0.266 | -0.307
C=C(O)N=c1cc(F)cc[nH]1: CC(=O)Nc1cc(F)ccn1 | -1.513 | -1.545
C=C(O)Oc1cccc(C(=O)NCSC)c1: CSCNC(=O)c1cccc(OC(C)=O)c1 | -1.091 | -1.109
C=C(O)Oc1cccc(C(O)=NCSC)c1: CSCNC(=O)c1cccc(OC(C)=O)c1 | -1.572 | -1.602
CSCN=C(O)c1cccc(OC(C)=O)c1: CSCNC(=O)c1cccc(OC(C)=O)c1 | -0.520 | -0.527
CC(=O)OC1COC(=[N+]([O-])O)C1: CC(=O)OC1COC([N+](=O)[O-])C1 | -0.678 | -0.657
C=C(O)OC1COC([N+](=O)[O-])C1: CC(=O)OC1COC([N+](=O)[O-])C1 | -1.166 | -1.188
C=C(O)OC1COC(=[N+]([O-])O)C1: CC(=O)OC1COC([N+](=O)[O-])C1 | -1.836 | -1.841
C=C(O)OC1C=C([NH+]([O-])O)OC1: CC(=O)OC1COC([N+](=O)[O-])C1 | -2.743 | -2.734